Computed bond dissociation enthalpy by substituent (isolated molecules, 298.15 K, from a machine-learned potential, ±2 kJ/mol)

substituent	molecule	product	bond dissociation enthalpy (kJ/mol)
2-hydroxyethyl	CS(=O)(=O)COCOCCCO	CS(=O)(=O)CO[CH]OCCCO + [H]	399
benzyl	CS(=O)(=O)COCOCCc1ccccc1	CS(=O)(=O)CO[CH]OCCc1ccccc1 + [H]	406
propargyl	C#CCCOCOCS(C)(=O)=O	C#CCCO[CH]OCS(C)(=O)=O + [H]	410
difluoromethyl	CS(=O)(=O)COCOCC(F)F	CS(=O)(=O)CO[CH]OCC(F)F + [H]	411
fluoro	CS(=O)(=O)COCOCF	CS(=O)(=O)CO[CH]OCF + [H]	412
isopropyl	CC(C)COCOCS(C)(=O)=O	CC(C)CO[CH]OCS(C)(=O)=O + [H]	413
cyclopropyl	CS(=O)(=O)COCOCC1CC1	CS(=O)(=O)CO[CH]OCC1CC1 + [H]	414
H	COCOCS(C)(=O)=O	CO[CH]OCS(C)(=O)=O + [H]	416
dihydroxyboryl	CS(=O)(=O)COCOCB(O)O	CS(=O)(=O)CO[CH]OCB(O)O + [H]	416

substituent	molecule	product	bond dissociation enthalpy (kJ/mol)
formyl	O=CCC(O)CC=O	[CH2]C=O + O=CC[CH]O	336
acetyl	CC(=O)CC(O)CC=O	[CH2]C(C)=O + O=CC[CH]O	344
carboxy	O=CCC(O)CC(=O)O	O=CC[CH]O + [CH2]C(=O)O	350
methoxy	COCC(O)CC=O	[CH2]OC + O=CC[CH]O	351
methoxycarbonyl	COC(=O)CC(O)CC=O	[CH2]C(=O)OC + O=CC[CH]O	351
chloro	O=CCC(O)CCl	O=CC[CH]O + [CH2]Cl	358
ethyl	CCCC(O)CC=O	[CH2]CC + O=CC[CH]O	361
methyl	CCC(O)CC=O	[CH2]C + O=CC[CH]O	361
nitro	O=CCC(O)C[N+](=O)[O-]	O=CC[CH]O + [CH2][N+](=O)[O-]	362
aminomethyl	NCCC(O)CC=O	[CH2]CN + O=CC[CH]O	368
hydroxymethyl	O=CCC(O)CCO	O=CC[CH]O + [CH2]CO	368
methylsulfonyl	CS(=O)(=O)CC(O)CC=O	[CH2]S(C)(=O)=O + O=CC[CH]O	380

substituent	molecule	product	bond dissociation enthalpy (kJ/mol)
methoxy	COc1cccc(C(=O)CNC(C)=O)c1	COc1c[c]cc(C(=O)CNC(C)=O)c1 + [H]	471
tert-butyl	CC(=O)NCC(=O)c1cccc(C(C)(C)C)c1	CC(=O)NCC(=O)c1c[c]cc(C(C)(C)C)c1 + [H]	471
isopropyl	CC(=O)NCC(=O)c1cccc(C(C)C)c1	CC(=O)NCC(=O)c1c[c]cc(C(C)C)c1 + [H]	472
ethyl	CCc1cccc(C(=O)CNC(C)=O)c1	CCc1c[c]cc(C(=O)CNC(C)=O)c1 + [H]	472
methyl	CC(=O)NCC(=O)c1cccc(C)c1	CC(=O)NCC(=O)c1c[c]cc(C)c1 + [H]	472
amino	CC(=O)NCC(=O)c1cccc(N)c1	CC(=O)NCC(=O)c1c[c]cc(N)c1 + [H]	473
methylthio	CSc1cccc(C(=O)CNC(C)=O)c1	CSc1c[c]cc(C(=O)CNC(C)=O)c1 + [H]	473
vinyl	C=Cc1cccc(C(=O)CNC(C)=O)c1	C=Cc1c[c]cc(C(=O)CNC(C)=O)c1 + [H]	473
ethynyl	C#Cc1cccc(C(=O)CNC(C)=O)c1	C#Cc1c[c]cc(C(=O)CNC(C)=O)c1 + [H]	473
trifluoromethyl	CC(=O)NCC(=O)c1cccc(C(F)(F)F)c1	CC(=O)NCC(=O)c1c[c]cc(C(F)(F)F)c1 + [H]	475
nitro	CC(=O)NCC(=O)c1cccc([N+](=O)[O-])c1	CC(=O)NCC(=O)c1c[c]cc([N+](=O)[O-])c1 + [H]	476
cyano	CC(=O)NCC(=O)c1cccc(C#N)c1	CC(=O)NCC(=O)c1c[c]cc(C#N)c1 + [H]	476